Proton affinities of C=CCC(F)CO (calculated, isolated molecules, 298.15 K, ±0.4 kcal/mol):

ion formed,atom,proton affinity (kcal/mol)
C=CCC(F)C[OH2+],O,191.6